Computed enthalpies of isomers (gas phase, 298.15 K, from a machine-learned potential, ±0.01 eV)

C10H12S2

isomer: ΔH relative to the lowest isomer listed (eV)
CSC/C=C/c1cccc(S)c1: 0.000
CSC/C=C\c1cccc(S)c1: 0.084

C13H15NO3

CC(=O)NCOC(=O)/C=C/Cc1ccccc1: 0.000
CC(=O)NCOC(=O)/C=C\Cc1ccccc1: 0.074

C13H15F3

CC[C@H]1CC[C@@H]1c1ccc(C(F)(F)F)cc1: 0.000
CC[C@H]1CC[C@H]1c1ccc(C(F)(F)F)cc1: 0.072

C9H16N2S

C1CC[C@]23NCN[C@H]2CS[C@@H]3C1: 0.000
C1CC[C@]23NCN[C@H]2CS[C@H]3C1: 0.021
C1CC[C@]23NCN[C@@H]2CS[C@@H]3C1: 0.484
C1CC[C@]23NCN[C@@H]2CS[C@H]3C1: 1.603

C3H12BNO2Si

NC[C@H](C[SiH3])B(O)O: 0.000
NC[C@H]([SiH3])CB(O)O: 0.072

C5H8N2O3

CO[C@H]1C(=O)NC(=O)[C@@H]1N: 0.000
CO[C@H]1C(=O)NC(=O)[C@H]1N: 0.029